Bonds broken and formed, computed (gas phase, 298.15 K, bond dissociation enthalpies in kJ/mol, ±2 kJ/mol)

C=CCCOCCC#N + bromine, BrBr → N#CCCOCCBr + C=CBr: ΔH -14 kJ/mol
  broken: C-C in C=CCCOCCC#N 423, Br-Br in bromine, BrBr 192
  formed: C-Br in N#CCCOCCBr 295, C-Br in C=CBr 334